**Geometry and vibrations, calculated (isolated molecules, Å, at the energy minimum)**

N#C/C=C(\c1ccc(Cl)cc1)C1CC1, C12H10ClN

24
N#C/C=C(\c1ccc(Cl)cc1)C1CC1 C12H10ClN
N 2.85 2.25 -1.34
C 2.16 1.95 -0.46
C -0.06 -0.70 -2.86
C 0.29 -0.35 -0.49
H 1.41 2.25 1.51
C -0.74 1.34 2.84
H -0.20 -0.31 -3.86
H -0.80 1.06 3.88
C 0.26 -1.73 -0.30
H 0.08 -3.67 -1.22
C 1.31 1.61 0.64
Cl -0.32 -3.14 -3.98
C -0.08 -2.07 -2.65
H -2.54 0.15 2.29
H 0.39 -2.14 0.69
C 0.47 0.56 0.66
H -2.08 1.44 1.08
C -1.78 0.80 1.90
C -0.36 0.28 1.86
C 0.09 -2.60 -1.37
H -0.39 2.35 2.67
C 0.13 0.15 -1.79
H -0.23 -0.72 2.27
H 0.13 1.22 -1.96

Vibrational wavenumbers, cm⁻¹: 18, 48, 60, 108, 124, 152, 187, 255, 279, 311, 316, 404, 415, 465, 501, 505, 562, 632, 635, 657, 736, 775, 791, 824, 838, 847, 854, 892, 938, 967, 984, 1008, 1033, 1053, 1059, 1090, 1122, 1123, 1128, 1143, 1201, 1204, 1215, 1254, 1300, 1331, 1356, 1421, 1432, 1474, 1516, 1533, 1608, 1643, 1666, 2269, 3149, 3155, 3162, 3193, 3200, 3203, 3215, 3218, 3237, 3250
Zero-point energy: 116.1 kcal/mol
Entropy at 298.15 K (vibrations below 60 cm^-1 counted as 60): 473.8 J/(mol K)
Rotational constants (GHz): 1.021, 0.347, 0.280

N#CC/C(=C/B(O)O)C1CC1, C7H10BNO2

21
N#CC/C(=C/B(O)O)C1CC1 C7H10BNO2
O 0.34 -0.80 -3.55
H 1.76 1.27 -0.33
H 0.65 1.68 2.54
C 1.00 1.65 0.34
C -0.15 0.74 0.69
H 1.63 0.26 1.93
B 0.06 -0.14 -2.40
C 0.92 1.05 1.71
H 0.29 -1.77 1.92
C -0.14 -1.03 -1.12
C -1.73 -1.33 2.01
C -0.55 -1.69 1.23
N -2.66 -1.01 2.62
H -1.10 1.21 0.88
H 0.80 2.71 0.24
H 0.42 -0.20 -4.29
H -0.23 1.60 -1.58
O -0.06 1.22 -2.45
C -0.26 -0.66 0.16
H -0.24 -2.09 -1.32
H -0.72 -2.67 0.78

Vibrational wavenumbers, cm⁻¹: 33, 40, 88, 106, 165, 179, 220, 250, 309, 356, 361, 419, 493, 547, 571, 604, 658, 676, 737, 806, 826, 839, 883, 938, 945, 964, 980, 1038, 1046, 1069, 1092, 1100, 1140, 1156, 1209, 1220, 1234, 1300, 1323, 1383, 1421, 1448, 1466, 1473, 1515, 1687, 2297, 3055, 3118, 3129, 3140, 3144, 3149, 3233, 3246, 3856, 3858
Zero-point energy: 105.1 kcal/mol
Entropy at 298.15 K (vibrations below 60 cm^-1 counted as 60): 441.8 J/(mol K)
Rotational constants (GHz): 1.640, 0.689, 0.550

N#CC/C(=C/C1CCC1)C1CC1, C11H15N

27
N#CC/C(=C/C1CCC1)C1CC1 C11H15N
C 0.32 0.54 -1.11
H 0.64 2.36 -2.22
C 2.10 0.46 0.81
C 1.71 0.29 -0.63
C -1.57 -0.21 1.96
H -1.74 0.36 -0.96
C 0.97 0.75 -3.47
H -1.50 -2.22 2.83
C -2.16 -1.62 2.20
C 2.56 1.47 -0.21
H -3.18 -1.69 2.58
H -2.80 -1.63 0.11
N 1.57 0.25 -4.32
C 0.22 1.36 -2.37
H 2.25 -0.48 -1.18
H -0.82 1.48 -2.68
H 3.60 1.47 -0.50
H -0.94 0.23 2.73
H 2.08 2.44 -0.19
H 1.33 0.78 1.49
C -0.79 0.09 -0.52
H -2.35 0.50 1.69
H 0.10 -1.18 0.95
H 2.83 -0.22 1.22
C -0.88 -0.77 0.69
C -1.93 -1.91 0.70
H -1.60 -2.90 0.41

Vibrational wavenumbers, cm⁻¹: 35, 46, 78, 94, 109, 142, 181, 235, 269, 316, 362, 394, 421, 451, 552, 631, 682, 734, 787, 801, 808, 832, 878, 913, 932, 937, 939, 949, 961, 972, 1000, 1040, 1058, 1083, 1089, 1124, 1135, 1156, 1203, 1206, 1211, 1226, 1238, 1256, 1257, 1265, 1272, 1290, 1318, 1334, 1383, 1444, 1465, 1473, 1482, 1492, 1515, 1517, 1714, 2295, 3052, 3052, 3056, 3071, 3093, 3110, 3112, 3116, 3121, 3136, 3142, 3144, 3151, 3232, 3245
Zero-point energy: 147.0 kcal/mol
Entropy at 298.15 K (vibrations below 60 cm^-1 counted as 60): 460.7 J/(mol K)
Rotational constants (GHz): 1.538, 0.521, 0.432

N#CC/C(=C\C1CCC1)C1CC1, C11H15N

27
N#CC/C(=C\C1CCC1)C1CC1 C11H15N
C 1.22 -1.94 -2.42
C 0.73 -0.75 -0.18
H -0.04 -1.62 1.65
H -1.11 0.03 1.70
H 1.93 -2.66 -2.81
H -0.28 2.86 0.91
C -0.97 0.79 0.93
H -2.28 1.77 -0.52
H -3.19 0.60 0.45
H 0.13 1.09 -0.92
C 1.98 -2.06 1.48
H -2.69 3.35 1.37
C 0.00 0.37 -0.11
C -0.77 2.17 1.60
C 1.67 -1.03 -1.30
H -0.25 2.19 2.56
H -2.75 1.99 2.50
H 2.70 -1.16 -0.99
C 0.67 -1.84 0.86
H 0.20 -2.27 -2.40
C -2.30 2.36 1.59
C -2.36 1.30 0.46
C 1.46 -0.48 -2.67
H 0.59 0.14 -2.85
N 3.02 -2.23 1.95
H 2.34 -0.20 -3.24
H 0.37 -2.78 0.39

Vibrational wavenumbers, cm⁻¹: 25, 38, 66, 92, 105, 133, 191, 228, 245, 356, 371, 388, 443, 466, 514, 634, 664, 749, 786, 796, 810, 837, 891, 912, 920, 933, 940, 952, 958, 974, 998, 1039, 1052, 1074, 1084, 1107, 1140, 1173, 1205, 1205, 1207, 1234, 1244, 1251, 1258, 1262, 1274, 1282, 1311, 1346, 1397, 1425, 1468, 1472, 1483, 1492, 1516, 1518, 1724, 2295, 3052, 3055, 3060, 3070, 3076, 3116, 3121, 3131, 3132, 3137, 3142, 3147, 3155, 3232, 3246
Zero-point energy: 147.0 kcal/mol
Entropy at 298.15 K (vibrations below 60 cm^-1 counted as 60): 463.4 J/(mol K)
Rotational constants (GHz): 1.252, 0.547, 0.422

N#CC/C(=C\C=O)C1CC1, C8H9NO

19
N#CC/C(=C\C=O)C1CC1 C8H9NO
C 1.47 -0.43 -0.77
N 1.60 0.82 -3.07
H -2.23 0.32 1.18
H 2.44 -0.40 -0.28
H -0.76 1.14 -1.42
H 1.71 0.26 3.27
O 2.64 -0.81 1.85
C 0.38 0.12 0.11
C -1.91 -0.62 -0.79
H -1.70 -1.57 -0.33
C -0.88 0.47 -0.58
H -2.40 -0.66 -1.75
C 0.52 0.24 1.45
C -2.20 0.53 0.13
H -2.90 1.28 -0.21
C 1.71 -0.13 2.24
H -0.29 0.67 2.01
C 1.55 0.26 -2.06
H 1.26 -1.49 -0.98

Vibrational wavenumbers, cm⁻¹: 14, 62, 84, 130, 174, 186, 244, 298, 349, 357, 439, 511, 627, 695, 790, 800, 834, 866, 905, 921, 964, 967, 1021, 1033, 1054, 1088, 1102, 1137, 1191, 1205, 1237, 1252, 1309, 1363, 1425, 1442, 1459, 1474, 1516, 1669, 1744, 2298, 2952, 3054, 3141, 3148, 3158, 3168, 3180, 3239, 3252
Zero-point energy: 95.1 kcal/mol
Entropy at 298.15 K (vibrations below 60 cm^-1 counted as 60): 420.6 J/(mol K)
Rotational constants (GHz): 1.471, 1.126, 0.697

N#CC/C(=C/CCO)C1CC1, C9H13NO

24
N#CC/C(=C/CCO)C1CC1 C9H13NO
H 0.63 2.19 -0.80
H -2.96 -0.02 -0.17
C -1.53 -0.91 -1.62
C 0.55 2.64 1.08
H -1.37 -1.84 0.36
H -1.60 1.08 -0.65
H -0.87 -0.54 -2.39
C 0.98 0.20 0.79
H 2.07 0.25 0.88
H 1.62 2.85 1.21
C 1.11 -3.11 -0.29
C -0.98 -1.01 -0.22
H -2.23 -1.67 -1.94
H 0.00 3.38 1.66
H 0.54 1.17 2.63
C 0.23 1.24 1.58
O 0.17 2.84 -0.27
H -0.84 1.06 1.53
H 2.44 -1.51 -0.44
C 0.47 -0.75 0.01
C 1.40 -1.73 -0.68
N 0.86 -4.20 0.03
C -1.96 0.07 -0.57
H 1.28 -1.67 -1.76

Vibrational wavenumbers, cm⁻¹: 41, 59, 77, 107, 121, 154, 220, 246, 300, 314, 357, 367, 386, 436, 506, 570, 677, 710, 801, 835, 848, 880, 904, 934, 946, 953, 976, 1034, 1058, 1083, 1097, 1108, 1128, 1138, 1178, 1209, 1217, 1230, 1239, 1257, 1320, 1344, 1378, 1387, 1426, 1442, 1466, 1480, 1486, 1518, 1522, 1718, 2296, 3009, 3039, 3053, 3109, 3112, 3115, 3133, 3141, 3144, 3152, 3232, 3247, 3815
Zero-point energy: 128.4 kcal/mol
Entropy at 298.15 K (vibrations below 60 cm^-1 counted as 60): 451.9 J/(mol K)
Rotational constants (GHz): 1.767, 0.655, 0.543